Computed positions (Å), relaxed molecules. Atoms in the order of the SMILES, hydrogens last

atom  x (Å)   y (Å)   z (Å)
C1    -1.976  -1.442  -1.181
C2    -1.688  -0.883  -0.007
C3    -0.642  -1.399  0.930
C4    0.471   -0.371  1.187
C5    1.184   -0.001  -0.071
O6    1.754   -1.091  -0.645
C7    1.276   1.217   -0.615
C8    0.667   2.435   -0.021
F9    -0.667  2.353   0.123
F10   0.908   3.496   -0.800
F11   1.149   2.731   1.200
H12   -2.736  -1.030  -1.830
H13   -1.457  -2.330  -1.519
H14   -2.217  0.013   0.299
H15   -1.093  -1.644  1.894
H16   -0.207  -2.315  0.529
H17   0.063   0.519   1.658
H18   1.205   -0.802  1.870
H19   2.188   -0.833  -1.462
H20   1.814   1.380   -1.538

Bonds of each atom but hydrogen, with their lengths:
C1: C2 1.332, H12 1.081, H13 1.083
C2: C1 1.332, C3 1.496, H14 1.085
C3: C2 1.496, C4 1.537, H15 1.092, H16 1.090
C4: C3 1.537, C5 1.493, H17 1.086, H18 1.091
C5: C4 1.493, O6 1.357, C7 1.337
O6: C5 1.357, H19 0.960
C7: C5 1.337, C8 1.486, H20 1.081
C8: C7 1.486, F9 1.344, F10 1.338, F11 1.346
F9: C8 1.344
F10: C8 1.338
F11: C8 1.346

Double bonds: C1=C2, C5=C7

SMILES: C=CCC/C(O)=C\C(F)(F)F


atom  x (Å)   y (Å)   z (Å)
C1    -4.215  0.829   0.017
O2    -2.948  0.718   -0.608
C3    -1.940  0.466   0.274
C4    -0.684  0.840   0.024
O5    0.282   0.527   0.971
C6    0.949   -0.667  0.841
C7    1.960   -0.893  1.772
C8    2.688   -2.072  1.720
C9    2.418   -3.027  0.741
C10   1.408   -2.787  -0.181
C11   0.665   -1.610  -0.140
C12   -0.241  1.624   -1.140
C13   1.165   1.486   -1.673
C14   0.769   2.729   -0.939
H15   -4.949  0.928   -0.775
H16   -4.255  1.705   0.666
H17   -4.436  -0.064  0.606
H18   -2.189  -0.092  1.170
H19   2.155   -0.142  2.524
H20   3.470   -2.246  2.445
H21   2.989   -3.942  0.701
H22   1.190   -3.519  -0.946
H23   -0.120  -1.428  -0.858
H24   -1.022  1.805   -1.862
H25   1.288   1.539   -2.744
H26   1.825   0.799   -1.167
H27   1.156   2.852   0.061
H28   0.623   3.639   -1.501

Bonds of each atom but hydrogen, with their lengths:
C1: O2 1.417, H15 1.084, H16 1.091, H17 1.092
O2: C1 1.417, C3 1.363
C3: O2 1.363, C4 1.334, H18 1.085
C4: C3 1.334, O5 1.389, C12 1.472
O5: C4 1.389, C6 1.374
C6: O5 1.374, C7 1.393, C11 1.390
C7: C6 1.393, C8 1.387, H19 1.081
C8: C7 1.387, C9 1.394, H20 1.080
C9: C8 1.394, C10 1.388, H21 1.079
C10: C9 1.388, C11 1.393, H22 1.081
C11: C6 1.390, C10 1.393, H23 1.079
C12: C4 1.472, C13 1.510, C14 1.510, H24 1.079
C13: C12 1.510, C14 1.497, H25 1.079, H26 1.079
C14: C12 1.510, C13 1.497, H27 1.079, H28 1.079

Double bond: C3=C4
Aromatic bonds: C6:C7, C6:C11, C7:C8, C8:C9, C9:C10, C10:C11

SMILES: CO/C=C(/Oc1ccccc1)C1CC1


atom  x (Å)   y (Å)   z (Å)
O1    0.249   3.075   -2.194
N2    0.394   1.930   -2.590
O3    1.364   1.500   -3.193
C4    -0.699  0.951   -2.268
C5    -0.409  0.311   -0.942
C6    0.357   -0.851  -0.880
C7    0.638   -1.436  0.347
C8    0.150   -0.856  1.512
C9    0.481   -1.472  2.841
F10   -0.466  -1.226  3.752
F11   1.630   -0.992  3.332
F12   0.617   -2.799  2.753
C13   -0.607  0.309   1.460
C14   -0.885  0.891   0.232
H15   -0.700  0.228   -3.076
H16   -1.618  1.527   -2.249
H17   0.734   -1.295  -1.791
H18   1.222   -2.343  0.397
H19   -0.983  0.749   2.372
H20   -1.472  1.797   0.184

Bonds of each atom but hydrogen, with their lengths:
O1: N2 1.220
N2: O1 1.220, O3 1.220, C4 1.502
O3: N2 1.220
C4: N2 1.502, C5 1.501, H15 1.084, H16 1.085
C5: C4 1.501, C6 1.393, C14 1.393
C6: C5 1.393, C7 1.388, H17 1.081
C7: C6 1.388, C8 1.390, H18 1.080
C8: C7 1.390, C9 1.502, C13 1.390
C9: C8 1.502, F10 1.337, F11 1.339, F12 1.337
F10: C9 1.337
F11: C9 1.339
F12: C9 1.337
C13: C8 1.390, C14 1.387, H19 1.080
C14: C5 1.393, C13 1.387, H20 1.081

Double bond: O1=N2
Aromatic bonds: C5:C6, C5:C14, C6:C7, C7:C8, C8:C13, C13:C14

SMILES: O=[N+]([O-])Cc1ccc(C(F)(F)F)cc1


atom  x (Å)   y (Å)   z (Å)
C1    -3.564  3.522   0.221
C2    -2.713  2.429   -0.359
C3    -1.797  1.737   0.434
C4    -1.014  0.713   -0.080
C5    -1.122  0.342   -1.428
C6    -0.332  -0.716  -2.052
C7    0.615   -1.497  -1.511
O8    0.994   -1.437  -0.211
C9    2.126   -2.244  0.108
C10   2.332   -2.209  1.584
C11   3.053   -1.037  2.179
C12   3.730   -2.377  2.110
C13   -2.042  1.037   -2.222
C14   -2.820  2.061   -1.698
H15   -4.036  4.109   -0.565
H16   -2.971  4.194   0.839
H17   -4.355  3.109   0.849
H18   -1.692  2.007   1.478
H19   -0.315  0.200   0.560
H20   -0.530  -0.906  -3.099
H21   1.121   -2.244  -2.113
H22   1.949   -3.265  -0.243
H23   3.010   -1.851  -0.404
H24   1.532   -2.642  2.168
H25   3.388   -0.270  1.498
H26   2.729   -0.681  3.145
H27   4.524   -2.503  1.390
H28   3.858   -2.931  3.027
H29   -2.143  0.771   -3.266
H30   -3.520  2.581   -2.340

Bonds of each atom but hydrogen, with their lengths:
C1: C2 1.502, H15 1.089, H16 1.089, H17 1.091
C2: C1 1.502, C3 1.395, C14 1.393
C3: C2 1.395, C4 1.388, H18 1.083
C4: C3 1.388, C5 1.402, H19 1.078
C5: C4 1.402, C6 1.460, C13 1.400
C6: C5 1.460, C7 1.341, H20 1.082
C7: C6 1.341, O8 1.355, H21 1.085
O8: C7 1.355, C9 1.426
C9: O8 1.426, C10 1.491, H22 1.094, H23 1.095
C10: C9 1.491, C11 1.499, C12 1.503, H24 1.081
C11: C10 1.499, C12 1.503, H25 1.079, H26 1.079
C12: C10 1.503, C11 1.503, H27 1.079, H28 1.079
C13: C5 1.400, C14 1.389, H29 1.082
C14: C2 1.393, C13 1.389, H30 1.083

Double bond: C6=C7
Aromatic bonds: C2:C3, C2:C14, C3:C4, C4:C5, C5:C13, C13:C14

SMILES: Cc1ccc(/C=C\OCC2CC2)cc1